**Computed geometry (gas phase, Å, at the energy minimum)**

22
C8H9F3O2
H -1.3769 -0.1616 -0.9835
C 0.4290 1.8706 -1.3125
H 2.6485 1.8685 -1.3520
H 0.4830 4.0911 -1.3335
H -2.7687 -1.3652 1.3697
F -1.0530 -3.5832 2.0567
F -0.6620 -4.6034 0.1962
C 1.7826 2.3488 -1.7822
O -0.7727 -2.4502 0.1603
C -0.6201 -1.1717 0.8156
H 1.2593 3.3385 0.1316
F 0.9023 -3.4993 1.1813
H 1.8780 2.6160 -2.8228
H 0.2879 -1.1537 1.4169
C 0.3712 0.8030 -0.3084
C -0.4010 -3.5118 0.8879
H -0.3641 1.8646 -2.0467
C -0.5744 -0.1363 -0.2552
C 0.9551 3.2247 -0.8980
H 1.1625 0.7982 0.4363
O -1.7470 -0.2632 2.7219
C -1.8196 -0.9242 1.7206

Structure: O=C[C@H](/C=C/C1CC1)OC(F)(F)F

25
C11H12OS
H 1.0942 -2.0617 2.6446
C 1.6688 2.9452 -1.1161
H 2.1211 0.5354 0.1454
H -3.1251 -3.6996 -0.0246
H -0.6102 0.2606 -1.1977
C -2.5245 -2.8722 0.3190
C -0.5946 -1.6053 0.6210
H -4.0467 -1.6425 1.3234
S -1.8140 -0.6707 1.4021
C 1.3534 -1.1594 2.0622
C 0.6531 1.9832 -1.6548
C 0.2057 3.2774 -1.0178
C -3.0283 -1.8155 1.0201
H 2.2653 3.4939 -1.8284
H 2.1785 2.6859 -0.2011
O 1.9927 -0.2637 2.5510
H -0.5283 -3.4802 -0.4328
H 1.3998 -1.9989 0.1564
C 0.8419 -1.1769 0.6265
H -0.2510 3.2035 -0.0423
C 0.3528 0.7062 -0.9688
H -0.1907 4.0500 -1.6587
C -1.1250 -2.7512 0.0959
H 0.5546 1.9514 -2.7322
C 1.1566 0.1053 -0.0920

Structure: O=C[C@H](/C=C/C1CC1)c1cccs1

34
C15H18O
H 2.7023 1.3743 2.5570
H -2.4548 0.3511 0.7090
C 0.0466 0.1987 -2.1249
H 4.1221 -0.6604 0.9731
H 1.5776 -0.9938 -3.0382
H -3.1869 -0.7174 -1.7714
C -1.8148 1.4931 -1.0164
H 0.0604 -2.8891 -3.5252
H -2.6364 2.2248 2.3195
H -0.8092 -0.9041 1.7954
C -1.6579 -1.9199 -2.6747
C -2.1400 -0.7791 -2.0429
C 2.4477 0.5923 1.8452
C -0.3163 -2.0043 -3.0323
H 0.7137 1.0249 -1.9135
C 3.3617 -0.6485 1.7497
C -0.4831 1.0235 1.0693
H 1.2536 -0.5249 3.2703
C -2.5089 2.3894 1.2340
C 2.0954 -1.5044 1.5336
H -2.8188 1.7484 -1.3561
H -1.1879 2.3640 -1.2125
C 1.2806 -0.3575 2.1902
H 0.2224 1.8386 0.9353
C -1.8539 1.2427 0.4952
C -1.2949 0.2935 -1.7576
H 1.8464 -1.5813 0.4748
O -2.8589 3.4242 0.7220
H 3.8264 -0.8696 2.7093
H -2.3287 -2.7396 -2.8915
C 0.5348 -0.9397 -2.7579
H 2.3018 1.0349 0.8597
C -0.0924 -0.0943 1.6820
H 2.0507 -2.4906 1.9903

Structure: O=C[C@H](/C=C/C1CCC1)Cc1ccccc1

31
C14H16O
C 1.4586 -0.2890 0.2217
C -1.9343 0.6704 0.3891
C 2.9143 -0.5807 -1.7200
C 1.2519 -1.0677 2.5024
H -1.1699 1.3454 -2.5157
C 1.4624 -0.5563 -1.2729
H -3.3244 -0.9481 0.8674
H 3.5421 -1.3072 -1.1737
H 1.0764 -1.8757 3.1985
C 1.6979 1.2548 2.0656
C 1.2485 -1.3200 1.1335
C 0.6380 0.4144 -2.0745
O 3.3887 0.1261 -2.5726
H 1.0634 -2.3237 0.7717
H 1.0963 -1.5797 -1.4181
H 1.8474 1.8087 -0.0029
C -1.5283 -0.0959 -0.9015
H -3.3682 -1.2081 -1.6317
C -0.6742 0.5994 -1.9019
C -3.3142 -0.0154 0.3050
H 1.1736 0.9902 -2.8177
H -1.3207 0.5156 1.2744
C 1.6901 1.0011 0.7001
H -1.0967 -1.0568 -0.6160
H -3.4009 0.5586 -1.8022
H -2.0104 1.7389 0.1857
H -4.1921 0.5686 0.5702
H 1.4747 0.4206 4.0331
C 1.4751 0.2213 2.9710
H 1.8731 2.2595 2.4237
C -3.0381 -0.2694 -1.1919

Structure: O=C[C@H](/C=C\C1CCC1)c1ccccc1